Calculated positions (Å) and forces (kcal/mol/Å, ±0.2), distorted molecules. Atoms in the order of the SMILES, hydrogens last

# Fc1ccc([C@H]2CC[C@@H]2C(F)(F)F)cc1

Energy above the relaxed shape: 5.8 kcal/mol

25
positions, forces
F 0.580 -2.578 -4.077 0.1 -0.1 -0.3
C 0.342 -1.786 -3.020 0.0 0.2 0.1
C -0.166 -2.352 -1.864 -0.2 -0.2 0.8
C -0.410 -1.526 -0.774 0.2 -0.4 -1.1
C -0.155 -0.155 -0.832 -2.1 1.0 -2.9
C -0.405 0.731 0.348 3.0 -16.2 6.3
C -1.739 0.645 1.133 3.2 2.4 0.9
C -0.948 0.902 2.435 5.7 -19.2 -2.2
C 0.330 0.352 1.697 -22.7 137.5 -15.0
C 1.608 1.146 1.952 -6.2 -20.2 -0.5
F 2.570 0.742 1.111 3.3 2.2 -1.1
F 1.496 2.474 1.808 -5.8 -7.6 -0.7
F 2.046 0.924 3.198 2.4 2.2 2.4
C 0.359 0.373 -2.017 -0.5 0.5 0.9
C 0.611 -0.435 -3.120 0.5 -0.3 -0.9
H -0.360 -3.414 -1.828 0.1 0.4 0.0
H -0.807 -1.965 0.132 -0.2 -0.2 0.3
H -0.219 1.771 0.074 3.9 -1.8 4.6
H -2.143 -0.365 1.107 -0.3 -0.7 0.0
H -2.520 1.349 0.861 -0.1 0.3 -0.2
H -1.230 0.348 3.326 -3.4 1.4 0.5
H -0.894 1.963 2.667 5.7 -1.0 -1.5
H 0.492 -0.631 1.812 13.4 -79.6 9.4
H 0.568 1.434 -2.078 0.0 -0.5 0.0
H 1.009 -0.033 -4.040 -0.1 -0.1 0.2

Bond to hydrogen, length, relaxed length, force on H away from its neighbour:
C3–H16 1.080 1.080 -0.4
C4–H17 1.082 1.082 0.4
C6–H18 1.091 1.091 -2.2
C7–H19 1.088 1.088 0.8
C7–H20 1.086 1.086 0.3
C8–H21 1.086 1.086 0.6
C8–H22 1.087 1.087 -1.0
C9–H23 1.003 1.090 81.3
C14–H24 1.083 1.083 -0.5
C15–H25 1.080 1.080 -0.2

# C[Si](C)(C)c1cc(=O)[nH]c(=O)[nH]1

Energy above the relaxed shape: 10.0 kcal/mol

24
positions, forces
C -0.378 1.662 1.980 0.5 -0.1 -0.3
Si 0.398 0.159 1.211 0.4 0.5 1.3
C 2.253 0.316 1.118 -0.6 -0.1 -0.6
C -0.076 -1.398 2.119 -0.6 -0.1 -0.5
C -0.244 0.003 -0.561 2.0 -3.1 -0.9
C -1.122 0.872 -1.109 -9.4 6.4 -10.8
C -1.589 0.713 -2.479 -73.6 66.1 -57.1
O -2.452 1.513 -3.109 92.9 -86.9 66.4
N -1.046 -0.396 -3.133 -12.2 16.5 0.2
C -0.150 -1.310 -2.627 2.3 -1.8 1.5
O 0.279 -2.248 -3.262 -1.0 1.2 0.0
N 0.218 -1.056 -1.323 -1.0 1.5 0.2
H -1.464 1.582 2.009 -0.4 0.0 0.0
H -0.115 2.571 1.439 -0.1 -0.1 0.1
H -0.026 1.773 3.007 0.0 0.0 0.0
H 2.681 0.399 2.118 0.0 0.0 0.3
H 2.710 -0.551 0.638 0.2 -0.1 -0.1
H 2.543 1.201 0.553 0.2 0.2 0.0
H 0.287 -1.365 3.147 0.1 0.0 0.0
H -1.159 -1.523 2.148 0.2 0.1 0.0
H 0.349 -2.287 1.649 0.1 -0.1 0.1
H -1.509 1.712 -0.555 0.1 -0.2 0.0
H -1.340 -0.549 -4.085 -0.1 0.2 -0.1
H 0.876 -1.718 -0.949 0.0 -0.1 0.2

Bond to hydrogen, length, relaxed length, force on H away from its neighbour:
C1–H13 1.089 1.089 0.4
C1–H14 1.090 1.090 -0.2
C1–H15 1.091 1.091 0.0
C3–H16 1.091 1.091 0.3
C3–H17 1.091 1.091 0.2
C3–H18 1.089 1.089 0.2
C4–H19 1.091 1.091 0.0
C4–H20 1.091 1.091 -0.2
C4–H21 1.092 1.092 0.1
C6–H22 1.078 1.078 -0.2
N9–H23 1.008 1.008 0.1
N12–H24 1.006 1.006 0.1